Tautomeric equilibria, computed (gas phase, 298.15 K, ±1.5 to 4 kJ/mol):

tautomer A: tautomer B | ΔH (A to B) (kJ/mol) | ΔG (A to B) (kJ/mol)
C[Si](C)(C)N(C(=O)C1CCCC1)c1ccccc1: C[Si](C)(C)N(C(O)=C1CCCC1)c1ccccc1 | 92 | 92
CCC(=O)OCC(C)(C)C: CC=C(O)OCC(C)(C)C | 107 | 107
O=S(=O)(Nc1nc[nH]n1)c1ccoc1: O=S(=O)(Nc1ncn[nH]1)c1ccoc1 | -12 | -10
O=S(=O)(Nc1nc[nH]n1)c1ccoc1: O=S(=O)(Nc1nnc[nH]1)c1ccoc1 | 12 | 14
O=S(=O)(Nc1nc[nH]n1)c1ccoc1: O=S(=O)(N=c1nc[nH][nH]1)c1ccoc1 | 64 | 67
O=S(=O)(Nc1nc[nH]n1)c1ccoc1: O=S(=O)(N=c1[nH]cn[nH]1)c1ccoc1 | -4 | -2
O=C(O)c1cc(Cl)[nH]n1: O=C(O)c1cc(Cl)n[nH]1 | -11 | -11
O=C(O)c1cc(Cl)[nH]n1: OC(O)=C1C=C(Cl)N=N1 | 118 | 119
O=C(O)c1cc(Cl)[nH]n1: O=C(O)C1C=C(Cl)N=N1 | 126 | 124
[N-]=[N+]=NC(=O)Cc1cccs1: [N-]=[N+]=NC(O)=Cc1cccs1 | 60 | 61
Nc1nc2c(s1)OCN2C=NO: N=c1[nH]c2c(s1)OCN2CN=O | 131 | 132
Nc1nc2c(s1)OCN2C=NO: N=c1[nH]c2c(s1)OCN2C=NO | 44 | 46
Nc1nc2c(s1)OCN2C=NO: Nc1nc2c(s1)OCN2CN=O | 83 | 84
CC(=O)C=CS(C)=O: C=C(O)C=CS(C)=O | 37 | 43
CSCC(=O)OCC(N)=O: CSC=C(O)OCC(N)=O | 111 | 111
CSCC(=O)OCC(N)=O: CSCC(=O)OCC(=N)O | 58 | 57
CSCC(=O)OCC(N)=O: CSCC(=O)OC=C(N)O | 113 | 110
CSCC(=O)OCC(N)=O: CSC=C(O)OCC(=N)O | 162 | 160
CC(N)C(=O)OCCc1ccccc1: CC(N)=C(O)OCCc1ccccc1 | 102 | 103
CC(N)C(=O)OCCc1ccccc1: C=C(N)C(O)OCCc1ccccc1 | 95 | 100
CC(N)C(=O)OCCc1ccccc1: CC(=N)C(O)OCCc1ccccc1 | 75 | 77
O=C(NCF)NCCO: OCCN=C(O)NCF | 59 | 59
O=C(NCF)NCCO: OCCNC(O)=NCF | 65 | 63
CC(C)C(C(O)Oc1nc(N)n[nH]1)C(O)c1ccc2onnc2c1: CC(C)C(C(O)Oc1n[nH]c(N)n1)C(O)c1ccc2onnc2c1 | 12 | 9
CC(C)C(C(O)Oc1nc(N)n[nH]1)C(O)c1ccc2onnc2c1: CC(C)C(C(O)Oc1n[nH]c(=N)[nH]1)C(O)c1ccc2onnc2c1 | 71 | 68
CC(C)C(C(O)Oc1nc(N)n[nH]1)C(O)c1ccc2onnc2c1: CC(C)C(C(O)Oc1nc(=N)[nH][nH]1)C(O)c1ccc2onnc2c1 | 88 | 88
CC(C)C(C(O)Oc1nc(N)n[nH]1)C(O)c1ccc2onnc2c1: CC(C)C(C(O)Oc1nnc(N)[nH]1)C(O)c1ccc2onnc2c1 | 39 | 37
CC(=O)Nc1cncnc1: C=C(O)Nc1cncnc1 | 100 | 102